**Conformers (computed, isolated molecules, atoms numbered as in the SMILES, hydrogens last, machine-learned potential, ±0.4 kJ/mol)**

**O=C(OCS)c1cccc(CO)c1**

conformer: shape | ΔE (kJ/mol)
- 1: O1-C2-O3-C4 1°; C2-O3-C4-S5 77°; O3-C4-S5-H16 -78°; O1-C2-C6-C7 -180°; C9-C10-C11-O12 -54° | 0.00
- 2: O1-C2-O3-C4 1°; C2-O3-C4-S5 78°; O3-C4-S5-H16 -79°; O1-C2-C6-C7 -178°; C9-C10-C11-O12 1° | 2.42
- 3: O1-C2-O3-C4 1°; C2-O3-C4-S5 77°; O3-C4-S5-H16 -79°; O1-C2-C6-C7 0°; C9-C10-C11-O12 160° | 3.87
- 4: O1-C2-O3-C4 3°; C2-O3-C4-S5 80°; O3-C4-S5-H16 78°; O1-C2-C6-C7 2°; C9-C10-C11-O12 -136° | 5.24

**C=CCC(=O)CC(=O)C=O**

- 1: C1-C2-C3-C4 118°; C2-C3-C4-O5 104°; C3-C4-C6-C7 166°; C4-C6-C7-O8 116°; C6-C7-C9-O10 -11° | 0.00
- 2: C1-C2-C3-C4 -129°; C2-C3-C4-O5 -12°; C3-C4-C6-C7 162°; C4-C6-C7-O8 118°; C6-C7-C9-O10 -12° | 0.69
- 3: C1-C2-C3-C4 115°; C2-C3-C4-O5 112°; C3-C4-C6-C7 -174°; C4-C6-C7-O8 -113°; C6-C7-C9-O10 15° | 1.33
- 4: C1-C2-C3-C4 -14°; C2-C3-C4-O5 105°; C3-C4-C6-C7 176°; C4-C6-C7-O8 113°; C6-C7-C9-O10 -15° | 1.77
- 5: C1-C2-C3-C4 126°; C2-C3-C4-O5 -4°; C3-C4-C6-C7 165°; C4-C6-C7-O8 116°; C6-C7-C9-O10 -13° | 1.81

**Cc1nnccc1C[C@@H]1CCCCCc2onc(C=O)c21**

- 1: C6-C7-C8-C9 -70°; C7-C8-C9-C10 -69°; N17-C18-C19-O20 176° | 0.00
- 2: C6-C7-C8-C9 -72°; C7-C8-C9-C10 -68°; N17-C18-C19-O20 -180° | 0.44
- 3: C6-C7-C8-C9 -109°; C7-C8-C9-C10 -178°; N17-C18-C19-O20 -176° | 0.72
- 4: C6-C7-C8-C9 79°; C7-C8-C9-C10 66°; N17-C18-C19-O20 -179° | 2.57
- 5: C6-C7-C8-C9 -93°; C7-C8-C9-C10 -176°; N17-C18-C19-O20 171° | 2.63

**C#CCCC(=O)/C=C(/O)c1ccc(OC)cc1**

- 1: C2-C3-C4-C5 180°; C3-C4-C5-O6 -2°; C4-C5-C7-C8 170°; C7-C8-O9-H24 -170°; C7-C8-C10-C11 51° | 0.00
- 2: C2-C3-C4-C5 -179°; C3-C4-C5-O6 1°; C4-C5-C7-C8 -173°; C7-C8-O9-H24 170°; C7-C8-C10-C11 133° | 0.50
- 3: C2-C3-C4-C5 -178°; C3-C4-C5-O6 17°; C4-C5-C7-C8 -10°; C7-C8-O9-H24 -6°; C7-C8-C10-C11 127° | 4.10
- 4: C2-C3-C4-C5 180°; C3-C4-C5-O6 1°; C4-C5-C7-C8 -1°; C7-C8-O9-H24 -1°; C7-C8-C10-C11 93° | 5.21

**C=C(/C=C\CN)C(F)F**

- 1: C1-C2-C3-C4 41°; C3-C4-C5-N6 140°; C4-C5-N6-H16 175°; C1-C2-C7-F8 120° | 0.00
- 2: C1-C2-C3-C4 41°; C3-C4-C5-N6 141°; C4-C5-N6-H16 175°; C1-C2-C7-F8 -120° | 2.78
- 3: C1-C2-C3-C4 -32°; C3-C4-C5-N6 -150°; C4-C5-N6-H16 177°; C1-C2-C7-F8 124° | 5.28
- 4: C1-C2-C3-C4 -51°; C3-C4-C5-N6 109°; C4-C5-N6-H16 66°; C1-C2-C7-F8 -123° | 5.47
- 5: C1-C2-C3-C4 174°; C3-C4-C5-N6 111°; C4-C5-N6-H16 -72°; C1-C2-C7-F8 130° | 6.22

**NC[C@@H](O)CCc1ccccc1**

- 1: H13-N1-C2-C3 -164°; N1-C2-C3-O4 54°; C2-C3-O4-H18 -38°; C2-C3-C5-C6 -177°; C3-C5-C6-C7 -62°; hydrogen bond O4-H···N1 2.17 Å | 0.00
- 2: H13-N1-C2-C3 158°; N1-C2-C3-O4 -54°; C2-C3-O4-H18 39°; C2-C3-C5-C6 177°; C3-C5-C6-C7 179°; hydrogen bond O4-H···N1 2.18 Å | 6.55
- 3: H13-N1-C2-C3 77°; N1-C2-C3-O4 54°; C2-C3-O4-H18 -39°; C2-C3-C5-C6 62°; C3-C5-C6-C7 55°; hydrogen bond O4-H···N1 2.17 Å | 6.91
- 4: H13-N1-C2-C3 -85°; N1-C2-C3-O4 -59°; C2-C3-O4-H18 43°; C2-C3-C5-C6 61°; C3-C5-C6-C7 -82°; hydrogen bond O4-H···N1 2.25 Å | 7.43
- 5: H13-N1-C2-C3 -162°; N1-C2-C3-O4 54°; C2-C3-O4-H18 -38°; C2-C3-C5-C6 89°; C3-C5-C6-C7 -61°; hydrogen bond O4-H···N1 2.15 Å | 8.17